Conformers of NC[C@H]1[C@H](F)S[C@@H](N)N1/C=N\O, computed (gas phase, atoms numbered as in the SMILES, hydrogens last, machine-learned potential, ±0.004 eV)

{"conformer": "1", "shape": "H13-N1-C2-C3 -168°; N1-C2-C3-C4 70°; S6-C7-N8-H20 -72°; C7-N9-C10-N11 -178°; C10-N11-O12-H23 -178°", "delta_e_ev": 0.000}
{"conformer": "2", "shape": "H13-N1-C2-C3 -51°; N1-C2-C3-C4 -168°; S6-C7-N8-H20 42°; C7-N9-C10-N11 177°; C10-N11-O12-H23 177°", "delta_e_ev": 0.041}
{"conformer": "3", "shape": "H13-N1-C2-C3 -165°; N1-C2-C3-C4 66°; S6-C7-N8-H20 -41°; C7-N9-C10-N11 -4°; C10-N11-O12-H23 -180°; hydrogen bond N8-H···O12 2.28 Å", "delta_e_ev": 0.048}
{"conformer": "4", "shape": "H13-N1-C2-C3 59°; N1-C2-C3-C4 -172°; S6-C7-N8-H20 61°; C7-N9-C10-N11 173°; C10-N11-O12-H23 -179°", "delta_e_ev": 0.052}
{"conformer": "5", "shape": "H13-N1-C2-C3 -85°; N1-C2-C3-C4 -72°; S6-C7-N8-H20 40°; C7-N9-C10-N11 -176°; C10-N11-O12-H23 178°", "delta_e_ev": 0.096}